Computed heats of reaction (isolated molecules, 298.15 K, ±1.8 to 4 kJ/mol)

reaction                                                                                                                       type                                             reaction enthalpy (kJ/mol)
NC(=O)N1CCC([N+](=O)[O-])C1 + chlorine (ClCl) → NC(=O)N1CC([N+](=O)[O-])CC1Cl + hydrogen chloride (Cl)                         chlorination of a saturated carbon               -136
NC(=O)N1CCC([N+](=O)[O-])C1 + chlorine (ClCl) → NC(=O)N1CCC([N+](=O)[O-])C1Cl + hydrogen chloride (Cl)                         chlorination of a saturated carbon               -134
FC(F)(F)c1ccc(CCl)cc1 + nitric acid (O[N+](=O)[O-]) → O=[N+]([O-])c1cc(CCl)ccc1C(F)(F)F + water (O)                            nitration of the aromatic ring with nitric acid  -89
FC(F)(F)c1ccc(CCl)cc1 + chlorine (ClCl) → FC(F)(F)c1ccc(C(Cl)Cl)cc1 + hydrogen chloride (Cl)                                   chlorination of a saturated carbon               -107
C[Si](C)(C)N(CC(=O)O)C(=O)O + methanol (CO) → COC(=O)CN(C(=O)O)[Si](C)(C)C + water (O)                                         esterification with methanol                     -22
C[Si](C)(C)N(CC(=O)O)C(=O)O + water (O) → C[Si](C)(C)NCC(=O)O + O=C(O)O                                                        hydrolysis of the C(=O)-N bond                   40
CC(C#N)c1ccc(N)cc1 + chlorine (ClCl) → CC(Cl)(C#N)c1ccc(N)cc1 + hydrogen chloride (Cl)                                         chlorination of a saturated carbon               -107
CC(C#N)c1ccc(N)cc1 + chlorine (ClCl) → N#CC(CCl)c1ccc(N)cc1 + hydrogen chloride (Cl)                                           chlorination of a saturated carbon               -112
CS(=O)(=O)CNS(=O)(=O)c1cccc(Cl)c1 + chlorine (ClCl) → O=S(=O)(CCl)CNS(=O)(=O)c1cccc(Cl)c1 + hydrogen chloride (Cl)             chlorination of a saturated carbon               -95
CS(=O)(=O)CNS(=O)(=O)c1cccc(Cl)c1 + nitric acid (O[N+](=O)[O-]) → CS(=O)(=O)CNS(=O)(=O)c1ccc([N+](=O)[O-])c(Cl)c1 + water (O)  nitration of the aromatic ring with nitric acid  -88
CC[SiH2]OCc1ccccc1 + nitric acid (O[N+](=O)[O-]) → CC[SiH2]OCc1ccc([N+](=O)[O-])cc1 + water (O)                                nitration of the aromatic ring with nitric acid  -128
CC[SiH2]OCc1ccccc1 + chlorine (ClCl) → CC(Cl)[SiH2]OCc1ccccc1 + hydrogen chloride (Cl)                                         chlorination of a saturated carbon               -126
C=C(C)CC(=O)CF + 1,3-butadiene (C=CC=C) → CC1(CC(=O)CF)CC=CCC1                                                                 Diels-Alder reaction with 1,3-butadiene          -161
C=C(C)CC(=O)CF + hydrogen chloride (Cl) → CC(CCl)CC(=O)CF                                                                      addition of hydrogen chloride to the C=C bond    -61
C=Cc1ccc2nc(OC(C)=O)[nH]c2c1 + 1,3-butadiene (C=CC=C) → CC(=O)Oc1nc2ccc(C3CC=CCC3)cc2[nH]1                                     Diels-Alder reaction with 1,3-butadiene          -156
C=Cc1ccc2nc(OC(C)=O)[nH]c2c1 + water (O) → CC(=O)Oc1nc2ccc(C(C)O)cc2[nH]1                                                      addition of water to the C=C bond                -42
C1=CNC=CN1 + hydrogen chloride (Cl) → ClC1CNC=CN1                                                                              addition of hydrogen chloride to the C=C bond    -72
C1=CNC=CN1 + hydrogen ([H][H]) → C1=CNCCN1                                                                                     hydrogenation of the C=C bond                    -106
O=C(O)Cc1nccc(C(F)F)n1 → Cc1nccc(C(F)F)n1 + carbon dioxide (O=C=O)                                                             loss of carbon dioxide                           -37
O=C(O)Cc1nccc(C(F)F)n1 + nitric acid (O[N+](=O)[O-]) → O=C(O)Cc1nc(C(F)F)cc([N+](=O)[O-])n1 + water (O)                        nitration of the aromatic ring with nitric acid  -105
CC(=O)Nc1cccc(C(=O)OCC(C)(C)C)c1 + chlorine (ClCl) → CC(C)(C)COC(=O)c1cccc(NC(=O)CCl)c1 + hydrogen chloride (Cl)               chlorination of a saturated carbon               -111
CC(=O)Nc1cccc(C(=O)OCC(C)(C)C)c1 + chlorine (ClCl) → CC(=O)Nc1cc(C(=O)OCC(C)(C)C)ccc1Cl + hydrogen chloride (Cl)               chlorination of the aromatic ring                -123
COC(=O)CC(C)Br + hydrogen chloride (Cl) → COC(=O)CC(C)Cl + hydrogen bromide (Br)                                               exchange of bromine for chlorine                 7
COC(=O)CC(C)Br + chlorine (ClCl) → COC(=O)CC(C)(Cl)Br + hydrogen chloride (Cl)                                                 chlorination of a saturated carbon               -108